Tautomeric equilibria, calculated (gas phase, 298.15 K, ±0.3 to 0.7 kcal/mol)

| tautomer A | tautomer B | ΔH (A to B) (kcal/mol) | ΔG (A to B) (kcal/mol) | B at equilibrium (%) |
| --- | --- | --- | --- | --- |
| CC(O)=CO[SiH2][Si](C)(C)C | CC(=O)CO[SiH2][Si](C)(C)C | -7.0 | -7.6 | >99 |
| C=C(O)CO[SiH2][Si](C)(C)C | CC(=O)CO[SiH2][Si](C)(C)C | -11.9 | -12.2 | >99 |
| C=C(O)CO[SiH3] | CC(=O)CO[SiH3] | -11.7 | -12.0 | >99 |
| CC(O)=CO[SiH3] | CC(=O)CO[SiH3] | -7.2 | -7.3 | >99 |
| C=C(O)C[SiH2]OC=C(O)O | CC(=O)C[SiH2]OCC(=O)O | -37.1 | -36.6 | >99 |
| CC(O)=C[SiH2]OC=C(O)O | CC(=O)C[SiH2]OCC(=O)O | -34.4 | -33.6 | >99 |
| CC(=O)C[SiH2]OC=C(O)O | CC(=O)C[SiH2]OCC(=O)O | -25.4 | -24.7 | >99 |
| C=C(O)C[SiH2]OCC(=O)O | CC(=O)C[SiH2]OCC(=O)O | -14.4 | -14.5 | >99 |
| CC(O)=C[SiH2]OCc1ccc([N+](=O)[O-])cc1 | CC(=O)C[SiH2]OCc1ccc([N+](=O)[O-])cc1 | -9.3 | -9.3 | >99 |
| C=C(O)C[SiH2]OCc1ccc([N+](=O)[O-])cc1 | CC(=O)C[SiH2]OCc1ccc([N+](=O)[O-])cc1 | -13.2 | -13.5 | >99 |
| C=C(O)OCO[SiH2]C1CCC1 | CC(=O)OCO[SiH2]C1CCC1 | -25.1 | -25.7 | >99 |
| C=C(O)OCO[SiH2]CCO | CC(=O)OCO[SiH2]CCO | -25.6 | -27.1 | >99 |
| C=C(O)OCO[SiH2]CCl | CC(=O)OCO[SiH2]CCl | -27.8 | -28.4 | >99 |
| C=C(O)OCO[SiH2]c1ccc(C)cc1 | CC(=O)OCO[SiH2]c1ccc(C)cc1 | -26.1 | -26.5 | >99 |